# Isomers (calculated, isolated molecules, 298.15 K)

## C18H18N2O2S (±1.4 kJ/mol)

isomer,enthalpy above the lowest of these (kJ/mol)
O=C(Nc1ccccc1)NC1(/C=C\c2ccccc2O)CSC1,0.0
O=C(Nc1ccccc1)NC1(/C=C/c2ccccc2O)CSC1,1.1

## C13H19N4PS (±1.2 kJ/mol)

isomer,enthalpy above the lowest of these (kJ/mol)
C[P@](CC(C)(C)C)c1cc(/N=C/c2cnns2)c[nH]1,0.0
C[P@](CC(C)(C)C)c1cc(/N=C\c2cnns2)c[nH]1,15.7

## C14H12F2N4 (±4 kJ/mol)

isomer,enthalpy above the lowest of these (kJ/mol)
FC(F)c1nncn1CNc1cccc2ccccc12,0.0
CNc1cc2c(C)c3nnccc3cc2c(C(F)F)n1,25.6